Computed electron affinities of radicals (gas phase, 298.15 K, ±1.8 kJ/mol)

{"radical": "N#C[CH]CP", "anion": "N#C[CH-]CP", "electron_affinity_kj_per_mol": 153.2}
{"radical": "N#C[CH]CPCCl", "anion": "N#C[CH-]CPCCl", "electron_affinity_kj_per_mol": 176.3}
{"radical": "N#C[CH]P", "anion": "N#C[CH-]P", "electron_affinity_kj_per_mol": 202.8}
{"radical": "N#C[CH]PCCF", "anion": "N#C[CH-]PCCF", "electron_affinity_kj_per_mol": 219.1}
{"radical": "N#C[CH]PCB(O)O", "anion": "N#C[CH-]PCB(O)O", "electron_affinity_kj_per_mol": 234.8}
{"radical": "N#CCPCB([O])O", "anion": "N#CCPCB([O-])O", "electron_affinity_kj_per_mol": 344.6}